Computed reaction thermochemistry (isolated molecules, 298.15 K, ±0.6 kcal/mol):

reaction: type | reaction enthalpy (kcal/mol)
- OCOc1nn[nH]n1 + chlorine, ClCl -> OC(Cl)Oc1nn[nH]n1 + hydrogen chloride, Cl: chlorination of a saturated carbon | -30.4
- C=CCC#CCC1CC1 + chlorine, ClCl -> C=CC(Cl)C#CCC1CC1 + hydrogen chloride, Cl: chlorination of a saturated carbon | -26.2
- CSN1CCC(CN)C1 + chlorine, ClCl -> CSN1CC(CN)CC1Cl + hydrogen chloride, Cl: chlorination of a saturated carbon | -36.6
- C=CC1CC(=O)N(C2CC2)C1 + water, O -> O=C1CC(CCO)CN1C1CC1: addition of water to the C=C bond | -8.5
- CN(C)C1CC(Cl)CO1 + chlorine, ClCl -> CN(C)C1(Cl)CC(Cl)CO1 + hydrogen chloride, Cl: chlorination of a saturated carbon | -37.2
- C=CCCCOC=O + chlorine, ClCl -> C=CCC(Cl)COC=O + hydrogen chloride, Cl: chlorination of a saturated carbon | -29.5